**Electron affinities of radicals, calculated (gas phase, 298.15 K, machine-learned potential, ±2 kJ/mol)**

radical: anion | electron affinity (kJ/mol)
CC(=O)Nc1cc(C[NH])ncn1: CC(=O)Nc1cc(C[NH-])ncn1 | 139
[CH2]C(=O)Nc1cc(CN)ncn1: [CH2-]C(=O)Nc1cc(CN)ncn1 | 226
CO[CH]C(=O)C(=O)C(C)=O: CO[CH-]C(=O)C(=O)C(C)=O | 230
[CH2]C(=O)C(=O)C(=O)COC: [CH2-]C(=O)C(=O)C(=O)COC | 273
CC(=O)[N]c1cc(CN)ncn1: CC(=O)[N-]c1cc(CN)ncn1 | 338